Conformers of CS[C@@H]1C[C@H](C=O)CCC1=O (calculated, isolated molecules, atoms numbered as in the SMILES, hydrogens last, from a machine-learned potential, ±0.4 kJ/mol)

conformer: shape | ΔE (kJ/mol)
1: C1-S2-C3-C4 -178°; C4-C5-C6-O7 -145° | 0.0
2: C1-S2-C3-C4 -80°; C4-C5-C6-O7 -143° | 8.2
3: C1-S2-C3-C4 -172°; C4-C5-C6-O7 -124° | 8.5
4: C1-S2-C3-C4 64°; C4-C5-C6-O7 -122° | 10.0
5: C1-S2-C3-C4 63°; C4-C5-C6-O7 121° | 12.6